Relaxed molecules, computed positions (Å). Atoms in the order of the SMILES, hydrogens last

atom  x (Å)   y (Å)   z (Å)
C1    -0.561  1.762   -1.269
C2    -0.115  1.056   -0.001
C3    -0.300  -0.468  -0.091
O4    -1.632  -0.799  -0.350
C5    0.567   -1.008  -1.159
N6    1.326   -1.392  -1.942
C7    0.095   -1.101  1.262
N8    1.410   -1.195  1.533
O9    -0.793  -1.418  2.030
H10   -0.457  2.839   -1.157
H11   0.041   1.452   -2.122
H12   -1.604  1.536   -1.484
H13   0.932   1.273   0.218
H14   -0.708  1.383   0.853
H15   -1.967  -1.147  0.492
H16   2.089   -1.125  0.797
H17   1.676   -1.646  2.391

SMILES: CC[C@@](O)(C#N)C(N)=O

atom  x (Å)   y (Å)   z (Å)
C1    -2.101  -2.511  1.317
N2    -2.113  -1.189  0.722
C3    -0.978  -0.695  0.410
C4    -0.951  0.633   -0.198
C5    0.131   1.321   -0.604
C6    1.548   0.877   -0.521
C7    2.556   1.853   -1.072
O8    1.889   -0.189  -0.047
H9    -2.595  -2.465  2.285
H10   -2.685  -3.181  0.688
H11   -1.093  -2.919  1.441
H12   -0.037  -1.216  0.572
H13   -1.929  1.080   -0.322
H14   -0.025  2.298   -1.041
H15   3.556   1.445   -0.973
H16   2.486   2.801   -0.537
H17   2.339   2.059   -2.120

SMILES: C/N=C/C=C\C(C)=O

atom  x (Å)   y (Å)   z (Å)
C1    -2.197  -0.757  -1.405
C2    -2.343  -1.235  -0.171
C3    -1.397  -1.006  0.978
C4    -0.212  -0.149  0.639
C5    -0.280  1.238   0.755
C6    0.809   2.025   0.401
C7    1.977   1.442   -0.074
C8    2.054   0.056   -0.195
S9    3.496   -0.772  -0.782
C10   0.959   -0.731  0.161
H11   -2.927  -0.975  -2.171
H12   -1.352  -0.140  -1.679
H13   -3.207  -1.850  0.057
H14   -1.057  -1.978  1.347
H15   -1.954  -0.552  1.802
H16   -1.188  1.699   1.121
H17   0.753   3.101   0.495
H18   2.822   2.060   -0.345
H19   4.225   0.328   -0.996
H20   1.017   -1.808  0.064

SMILES: C=CCc1cccc(S)c1

atom  x (Å)   y (Å)   z (Å)
C1    -0.839  -2.678  -2.407
C2    -0.453  -1.498  -2.880
C3    -0.408  -0.249  -2.046
N4    -0.655  -0.468  -0.654
C5    -1.232  0.544   0.114
C6    -0.941  0.804   1.395
C7    0.110   0.090   2.197
C8    -0.448  -1.192  2.819
C9    0.677   1.008   3.275
S10   1.245   0.488   -2.295
C11   1.110   2.101   -1.587
O12   1.471   0.634   -3.705
O13   2.161   -0.270  -1.489
H14   -1.155  -2.797  -1.380
H15   -0.855  -3.546  -3.048
H16   -0.141  -1.380  -3.908
H17   -1.112  0.492   -2.434
H18   0.103   -0.965  -0.206
H19   -2.008  1.097   -0.401
H20   -1.541  1.552   1.898
H21   0.933   -0.187  1.527
H22   0.326   -1.721  3.378
H23   -0.842  -1.863  2.055
H24   -1.261  -0.954  3.505
H25   1.105   1.911   2.840
H26   1.454   0.502   3.848
H27   -0.111  1.307   3.968
H28   0.818   2.018   -0.543
H29   0.390   2.682   -2.158
H30   2.103   2.536   -1.679

SMILES: C=C[C@@H](N/C=C\C(C)C)S(C)(=O)=O

atom  x (Å)   y (Å)   z (Å)
C1    0.067   1.333   -2.748
O2    -0.146  0.099   -2.072
C3    -0.024  0.188   -0.754
C4    0.257   1.209   0.109
C5    0.234   0.608   1.401
C6    -0.054  -0.707  1.218
C7    -0.201  -1.781  2.188
O8    -0.073  -1.626  3.378
O9    -0.493  -2.965  1.621
O10   -0.216  -0.975  -0.120
H11   -0.055  1.123   -3.803
H12   -0.666  2.074   -2.427
H13   1.074   1.704   -2.555
H14   0.452   2.234   -0.141
H15   0.408   1.076   2.354
H16   -0.565  -3.591  2.351

SMILES: COc1ccc(C(=O)O)o1

atom  x (Å)   y (Å)   z (Å)
C1    -3.723  -0.114  -0.094
C2    -2.697  -0.706  -0.319
C3    -1.440  -1.408  -0.587
C4    -0.227  -0.567  -0.262
C5    0.299   -0.546  1.025
C6    1.403   0.241   1.334
C7    1.993   1.020   0.346
O8    3.080   1.808   0.583
C9    1.478   1.011   -0.945
C10   0.376   0.222   -1.239
H11   -4.626  0.408   0.103
H12   -1.420  -2.329  -0.003
H13   -1.415  -1.699  -1.637
H14   -0.156  -1.148  1.800
H15   1.804   0.245   2.341
H16   3.336   1.719   1.504
H17   1.950   1.621   -1.703
H18   -0.021  0.221   -2.246

SMILES: C#CCc1ccc(O)cc1

atom  x (Å)   y (Å)   z (Å)
C1    2.210   1.940   1.647
C2    1.109   1.584   1.305
C3    -0.212  1.186   0.936
C4    -0.465  0.407   -0.095
C5    -0.724  -0.371  -1.110
C6    -0.779  -1.870  -1.031
H7    3.183   2.246   1.938
H8    -1.031  1.548   1.543
H9    -0.905  0.091   -2.074
H10   -0.578  -2.214  -0.021
H11   -0.045  -2.313  -1.703
H12   -1.762  -2.232  -1.334

SMILES: C#CC=C=CC

atom  x (Å)   y (Å)   z (Å)
C1    -1.083  3.648   1.913
O2    -0.542  2.360   1.587
C3    -1.372  1.575   0.895
O4    -2.463  1.905   0.513
C5    -0.752  0.213   0.650
Cl6   -0.900  -0.706  2.186
C7    -1.429  -0.522  -0.485
C8    -0.784  -1.874  -0.793
C9    0.674   -1.766  -1.117
C10   1.739   -2.073  -0.316
C11   2.995   -1.786  -0.920
C12   2.862   -1.261  -2.172
S13   1.214   -1.117  -2.619
H14   -1.301  4.203   1.004
H15   -0.316  4.145   2.493
H16   -1.995  3.534   2.492
H17   0.316   0.325   0.481
H18   -1.373  0.125   -1.365
H19   -2.484  -0.649  -0.248
H20   -1.325  -2.336  -1.619
H21   -0.890  -2.532  0.069
H22   1.620   -2.487  0.675
H23   3.949   -1.963  -0.449
H24   3.638   -0.962  -2.856

SMILES: COC(=O)[C@@H](Cl)CCc1cccs1